**Bond strengths, calculated (gas phase, 298.15 K, from a machine-learned potential, ±2 kJ/mol)**

CC(=O)C(=O)CCC#N:

{"bond": "C-C", "radicals_formed": "[CH3] + N#CCCC(=O)[C]=O", "bond_dissociation_enthalpy_kj_per_mol": 362}
{"bond": "C-C", "radicals_formed": "C[C]=O + N#CCC[C]=O", "bond_dissociation_enthalpy_kj_per_mol": 311}
{"bond": "C-C", "radicals_formed": "CC(=O)[C]=O + [CH2]CC#N", "bond_dissociation_enthalpy_kj_per_mol": 354}
{"bond": "C-C", "radicals_formed": "[CH2]C(=O)C(C)=O + [CH2]C#N", "bond_dissociation_enthalpy_kj_per_mol": 316}
{"bond": "C-C", "radicals_formed": "[CH2]CC(=O)C(C)=O + [C]#N", "bond_dissociation_enthalpy_kj_per_mol": 502}
{"bond": "C-H", "radicals_formed": "[CH2]C(=O)C(=O)CCC#N + [H]", "bond_dissociation_enthalpy_kj_per_mol": 398}
{"bond": "C-H", "radicals_formed": "CC(=O)C(=O)[CH]CC#N + [H]", "bond_dissociation_enthalpy_kj_per_mol": 388}
{"bond": "C-H", "radicals_formed": "CC(=O)C(=O)C[CH]C#N + [H]", "bond_dissociation_enthalpy_kj_per_mol": 391}

CCCC(=O)CC(F)(F)F:

{"bond": "C-C", "radicals_formed": "[CH3] + [CH2]CC(=O)CC(F)(F)F", "bond_dissociation_enthalpy_kj_per_mol": 375}
{"bond": "C-C", "radicals_formed": "[CH2]C + [CH2]C(=O)CC(F)(F)F", "bond_dissociation_enthalpy_kj_per_mol": 348}
{"bond": "C-C", "radicals_formed": "[CH2]CC + O=[C]CC(F)(F)F", "bond_dissociation_enthalpy_kj_per_mol": 355}
{"bond": "C-C", "radicals_formed": "CCC[C]=O + [CH2]C(F)(F)F", "bond_dissociation_enthalpy_kj_per_mol": 349}
{"bond": "C-C", "radicals_formed": "[CH2]C(=O)CCC + F[C](F)F", "bond_dissociation_enthalpy_kj_per_mol": 386}
{"bond": "C-F", "radicals_formed": "CCCC(=O)C[C](F)F + [F]", "bond_dissociation_enthalpy_kj_per_mol": 528}
{"bond": "C-H", "radicals_formed": "[CH2]CCC(=O)CC(F)(F)F + [H]", "bond_dissociation_enthalpy_kj_per_mol": 425}
{"bond": "C-H", "radicals_formed": "C[CH]CC(=O)CC(F)(F)F + [H]", "bond_dissociation_enthalpy_kj_per_mol": 414}
{"bond": "C-H", "radicals_formed": "CC[CH]C(=O)CC(F)(F)F + [H]", "bond_dissociation_enthalpy_kj_per_mol": 381}
{"bond": "C-H", "radicals_formed": "CCCC(=O)[CH]C(F)(F)F + [H]", "bond_dissociation_enthalpy_kj_per_mol": 413}

O=C(O)NC(=S)Nc1ccccc1:

{"bond": "C-O", "radicals_formed": "O=[C]NC(=S)Nc1ccccc1 + [OH]", "bond_dissociation_enthalpy_kj_per_mol": 464}
{"bond": "C-N", "radicals_formed": "O=[C]O + [NH]C(=S)Nc1ccccc1", "bond_dissociation_enthalpy_kj_per_mol": 390}
{"bond": "C-N", "radicals_formed": "[NH]C(=O)O + S=[C]Nc1ccccc1", "bond_dissociation_enthalpy_kj_per_mol": 410}
{"bond": "C-N", "radicals_formed": "O=C(O)N[C]=S + [NH]c1ccccc1", "bond_dissociation_enthalpy_kj_per_mol": 352}
{"bond": "C-N", "radicals_formed": "[NH]C(=S)NC(=O)O + [c]1ccccc1", "bond_dissociation_enthalpy_kj_per_mol": 400}
{"bond": "O-H", "radicals_formed": "[O]C(=O)NC(=S)Nc1ccccc1 + [H]", "bond_dissociation_enthalpy_kj_per_mol": 414}
{"bond": "N-H", "radicals_formed": "O=C(O)[N]C(=S)Nc1ccccc1 + [H]", "bond_dissociation_enthalpy_kj_per_mol": 422}
{"bond": "N-H", "radicals_formed": "O=C(O)NC(=S)[N]c1ccccc1 + [H]", "bond_dissociation_enthalpy_kj_per_mol": 394}
{"bond": "C-H", "radicals_formed": "O=C(O)NC(=S)Nc1[c]cccc1 + [H]", "bond_dissociation_enthalpy_kj_per_mol": 454}
{"bond": "C-H", "radicals_formed": "O=C(O)NC(=S)Nc1c[c]ccc1 + [H]", "bond_dissociation_enthalpy_kj_per_mol": 471}
{"bond": "C-H", "radicals_formed": "O=C(O)NC(=S)Nc1cc[c]cc1 + [H]", "bond_dissociation_enthalpy_kj_per_mol": 475}

CP(C)CC(C)(C)c1ccnnn1:

{"bond": "C-P", "radicals_formed": "[CH3] + C[P]CC(C)(C)c1ccnnn1", "bond_dissociation_enthalpy_kj_per_mol": 311}
{"bond": "C-P", "radicals_formed": "C[P]C + [CH2]C(C)(C)c1ccnnn1", "bond_dissociation_enthalpy_kj_per_mol": 310}
{"bond": "C-C", "radicals_formed": "[CH2]P(C)C + C[C](C)c1ccnnn1", "bond_dissociation_enthalpy_kj_per_mol": 296}
{"bond": "C-C", "radicals_formed": "C[C](CP(C)C)c1ccnnn1 + [CH3]", "bond_dissociation_enthalpy_kj_per_mol": 314}
{"bond": "C-C", "radicals_formed": "C[C](C)CP(C)C + [c]1ccnnn1", "bond_dissociation_enthalpy_kj_per_mol": 405}
{"bond": "C-H", "radicals_formed": "[CH2]P(C)CC(C)(C)c1ccnnn1 + [H]", "bond_dissociation_enthalpy_kj_per_mol": 412}
{"bond": "C-H", "radicals_formed": "CP(C)[CH]C(C)(C)c1ccnnn1 + [H]", "bond_dissociation_enthalpy_kj_per_mol": 403}
{"bond": "C-H", "radicals_formed": "[CH2]C(C)(CP(C)C)c1ccnnn1 + [H]", "bond_dissociation_enthalpy_kj_per_mol": 429}
{"bond": "C-H", "radicals_formed": "CP(C)CC(C)(C)c1[c]cnnn1 + [H]", "bond_dissociation_enthalpy_kj_per_mol": 463}
{"bond": "C-H", "radicals_formed": "CP(C)CC(C)(C)c1c[c]nnn1 + [H]", "bond_dissociation_enthalpy_kj_per_mol": 448}

CC(=O)c1cccc(C(=O)CC(F)(F)F)c1:

{"bond": "C-C", "radicals_formed": "[CH3] + O=[C]c1cccc(C(=O)CC(F)(F)F)c1", "bond_dissociation_enthalpy_kj_per_mol": 359}
{"bond": "C-C", "radicals_formed": "C[C]=O + O=C(CC(F)(F)F)c1c[c]ccc1", "bond_dissociation_enthalpy_kj_per_mol": 410}
{"bond": "C-C", "radicals_formed": "CC(=O)c1c[c]ccc1 + O=[C]CC(F)(F)F", "bond_dissociation_enthalpy_kj_per_mol": 411}
{"bond": "C-C", "radicals_formed": "CC(=O)c1cccc([C]=O)c1 + [CH2]C(F)(F)F", "bond_dissociation_enthalpy_kj_per_mol": 350}
{"bond": "C-C", "radicals_formed": "[CH2]C(=O)c1cccc(C(C)=O)c1 + F[C](F)F", "bond_dissociation_enthalpy_kj_per_mol": 383}
{"bond": "C-F", "radicals_formed": "CC(=O)c1cccc(C(=O)C[C](F)F)c1 + [F]", "bond_dissociation_enthalpy_kj_per_mol": 530}
{"bond": "C-H", "radicals_formed": "[CH2]C(=O)c1cccc(C(=O)CC(F)(F)F)c1 + [H]", "bond_dissociation_enthalpy_kj_per_mol": 404}
{"bond": "C-H", "radicals_formed": "CC(=O)c1[c]ccc(C(=O)CC(F)(F)F)c1 + [H]", "bond_dissociation_enthalpy_kj_per_mol": 470}
{"bond": "C-H", "radicals_formed": "CC(=O)c1c[c]cc(C(=O)CC(F)(F)F)c1 + [H]", "bond_dissociation_enthalpy_kj_per_mol": 474}
{"bond": "C-H", "radicals_formed": "CC(=O)c1cc[c]c(C(=O)CC(F)(F)F)c1 + [H]", "bond_dissociation_enthalpy_kj_per_mol": 469}
{"bond": "C-H", "radicals_formed": "CC(=O)c1cccc(C(=O)[CH]C(F)(F)F)c1 + [H]", "bond_dissociation_enthalpy_kj_per_mol": 412}
{"bond": "C-H", "radicals_formed": "CC(=O)c1[c]c(C(=O)CC(F)(F)F)ccc1 + [H]", "bond_dissociation_enthalpy_kj_per_mol": 466}

C#Cc1cc[nH]c1:

{"bond": "C-C", "radicals_formed": "[C]#C + [c]1cc[nH]c1", "bond_dissociation_enthalpy_kj_per_mol": 616}
{"bond": "C-H", "radicals_formed": "[C]#Cc1cc[nH]c1 + [H]", "bond_dissociation_enthalpy_kj_per_mol": 529}
{"bond": "C-H", "radicals_formed": "C#Cc1[c]c[nH]c1 + [H]", "bond_dissociation_enthalpy_kj_per_mol": 504}
{"bond": "C-H", "radicals_formed": "C#Cc1c[c][nH]c1 + [H]", "bond_dissociation_enthalpy_kj_per_mol": 502}
{"bond": "N-H", "radicals_formed": "C#CC1=C[N]C=C1 + [H]", "bond_dissociation_enthalpy_kj_per_mol": 393}
{"bond": "C-H", "radicals_formed": "C#Cc1[c][nH]cc1 + [H]", "bond_dissociation_enthalpy_kj_per_mol": 505}